Proton affinities, calculated (gas phase, 298.15 K, ±2 kJ/mol)

CN(C)c1ccnc(C(N)=O)n1:

ion formed: atom, proton affinity (kJ/mol)
- CN(C)c1cc[nH+]c(C(N)=O)n1: N, 990.7
- CN(C)c1ccnc(C(N)=O)[nH+]1: N, 971.1
- CN(C)c1ccnc(C(N)=[OH+])n1: O, 951.2
- C[NH+](C)c1ccnc(C(N)=O)n1: N, 884.3

CN(C)c1ccnc(C=O)n1:

- CN(C)c1cc[nH+]c(C=O)n1: N, 973.3
- CN(C)c1ccnc(C=O)[nH+]1: N, 945.6
- C[NH+](C)c1ccnc(C=O)n1: N, 872.8

CN(C)c1ccncn1:

- CN(C)c1cc[nH+]cn1: N, 978.3
- CN(C)c1ccnc[nH+]1: N, 940.4
- C[NH+](C)c1ccncn1: N, 889.1

CN(C)c1nccc(-c2ccccc2)n1:

- CN(C)c1nc(-c2ccccc2)cc[nH+]1: N, 970.0
- CN(C)c1nccc(-c2ccccc2)[nH+]1: N, 967.7
- C[NH+](C)c1nccc(-c2ccccc2)n1: N, 932.5

CN(C)c1nccc(C#N)n1:

- CN(C)c1nc(C#N)cc[nH+]1: N, 903.1
- CN(C)c1nccc(C#N)[nH+]1: N, 899.0
- C[NH+](C)c1nccc(C#N)n1: N, 876.7
- CN(C)c1nccc(C#[NH+])n1: N, 801.7

CN(C)c1nccc(F)n1:

- CN(C)c1nc(F)cc[nH+]1: N, 931.7
- CN(C)c1nccc(F)[nH+]1: N, 902.5
- C[NH+](C)c1nccc(F)n1: N, 894.1

CN(C)c1nccc(N)n1:

- CN(C)c1nc(N)cc[nH+]1: N, 993.2
- CN(C)c1nccc(N)[nH+]1: N, 954.0
- C[NH+](C)c1nccc(N)n1: N, 943.0
- CN(C)c1nccc([NH3+])n1: N, 869.5

CN(C)c1nccc(O)n1:

- CN(C)c1nc(O)cc[nH+]1: N, 960.1
- CN(C)c1nccc(O)[nH+]1: N, 928.5
- C[NH+](C)c1nccc(O)n1: N, 913.0
- CN(C)c1nccc([OH2+])n1: O, 743.1